**Isomers of C9H9NOS (computed, gas phase, 298.15 K, machine-learned potential, ±0.02 eV)**

isomer	enthalpy above the lowest of these (eV)
COc1cc2cccc(S)c2[nH]1	0.340
CSc1cccc2cc(O)[nH]c12	0.000
OCc1cccc2cc(S)[nH]c12	0.036
COc1ccc(-c2cccs2)[nH]1	0.936